Conformers of O=C(O)[C@@H]1CCCC[C@@H]1CCO, calculated (gas phase, atoms numbered as in the SMILES, hydrogens last, from a machine-learned potential, ±0.4 kJ/mol)

conformer: shape, ΔE (kJ/mol)
1: O1-C2-O3-H13 1°; O1-C2-C4-C5 11°; C8-C9-C10-C11 56°; C9-C10-C11-O12 55°; C10-C11-O12-H28 178°; C2 on C4 equatorial; C10 on C9 axial, 0.00
2: O1-C2-O3-H13 1°; O1-C2-C4-C5 9°; C8-C9-C10-C11 57°; C9-C10-C11-O12 60°; C10-C11-O12-H28 -67°; C2 on C4 equatorial; C10 on C9 axial, 1.87
3: O1-C2-O3-H13 0°; O1-C2-C4-C5 8°; C8-C9-C10-C11 62°; C9-C10-C11-O12 -81°; C10-C11-O12-H28 -178°; C2 on C4 equatorial; C10 on C9 axial, 2.79
4: O1-C2-O3-H13 0°; O1-C2-C4-C5 -162°; C8-C9-C10-C11 54°; C9-C10-C11-O12 55°; C10-C11-O12-H28 176°; C2 on C4 equatorial; C10 on C9 axial, 5.68
5: O1-C2-O3-H13 1°; O1-C2-C4-C5 163°; C8-C9-C10-C11 63°; C9-C10-C11-O12 -81°; C10-C11-O12-H28 -179°; C2 on C4 equatorial; C10 on C9 axial, 6.58